# Computed enthalpies of isomers (gas phase, 298.15 K, ±1.9 kJ/mol)

## C17H22N4OS2

| isomer | relative enthalpy (kJ/mol) |
| --- | --- |
| C=C(NC(=O)N[C@H]1CN[C@H]2CCS[C@@H]3SCC[C@@]321)c1cccnc1 | 0.0 |
| C=C(NC(=O)N[C@H]1CN[C@H]2CCS[C@H]3SCC[C@@]321)c1cccnc1 | 14.1 |
| C=C(NC(=O)N[C@H]1CN[C@H]2CCS[C@H]3SCC[C@]321)c1cccnc1 | 28.2 |
| C=C(NC(=O)N[C@H]1CN[C@H]2CCS[C@@H]3SCC[C@]321)c1cccnc1 | 98.9 |

## C3H7F3O2SSi

| isomer | relative enthalpy (kJ/mol) |
| --- | --- |
| CSCO[SiH2]OC(F)(F)F | 0.0 |
| C[S@](=O)CO[SiH2]C(F)(F)F | 237.7 |
| C[S@](=O)[SiH2]COC(F)(F)F | 307.5 |

## C8H16N2O2SSi

| isomer | relative enthalpy (kJ/mol) |
| --- | --- |
| CSC[Si](C)(C)OCCc1nnco1 | 0.0 |
| C[Si](C)(C)COc1n[nH]cc1[C@H](O)S | 108.6 |